**Bond lengths and angles, computed (gas phase, atoms numbered as in the SMILES, hydrogens last)**

NC(=O)C/C=C/c1cccc(C2CC2)c1

bond	length (Å)
N1-C2	1.357
C2=O3	1.215
C2-C4	1.525
C4-C5	1.496
C5=C6	1.339
C6-C7	1.468
C7:C8	1.395
C8:C9	1.391
C9:C10	1.387
C10:C11	1.399
C11-C12	1.491
C12-C13	1.501
C13-C14	1.504
C11:C15	1.389
C15:C7	1.401
C14-C12	1.505

angle	value (degrees)
N1-C2-O3	122.9
N1-C2-C4	115.2
O3-C2-C4	121.9
C2-C4-C5	114.8
C4-C5-C6	123.6
C5-C6-C7	126.8
C6-C7-C8	118.8
C6-C7-C15	122.7
C8-C7-C15	118.5
C7-C8-C9	120.7
C8-C9-C10	120.1
C9-C10-C11	120.4
C10-C11-C12	119.9
C10-C11-C15	118.9

c1cc(CC[C@H]2CCCC[C@H]3CCCCC[C@@H]32)c2ccnnc2c1

bond	length (Å)
C1:C2	1.416
C2:C3	1.374
C3-C4	1.504
C4-C5	1.537
C5-C6	1.538
C6-C7	1.534
C7-C8	1.530
C8-C9	1.524
C9-C10	1.525
C10-C11	1.538
C11-C12	1.538
C12-C13	1.530
C13-C14	1.522
C14-C15	1.522
C15-C16	1.532
C16-C17	1.537
C3:C18	1.428
C18:C19	1.406
C19:C20	1.370
C20:N21	1.359
N21:N22	1.300
N22:C23	1.365
C23:C24	1.417
C24:C1	1.366
C17-C6	1.544
C23:C18	1.415
C17-C11	1.552

angle	value (degrees)
C2-C1-C24	120.5
C1-C2-C3	122.2
C2-C3-C4	121.1
C2-C3-C18	117.9
C4-C3-C18	120.9
C3-C4-C5	112.4
C4-C5-C6	113.2
C5-C6-C7	109.0
C5-C6-C17	111.1
C7-C6-C17	115.6
C6-C7-C8	114.9
C7-C8-C9	112.5
C8-C9-C10	116.1
C9-C10-C11	116.7

COC(=O)[C@H]1CCC=C[C@H]1CO

bond	length (Å)
C1-O2	1.433
O2-C3	1.336
C3=O4	1.211
C3-C5	1.504
C5-C6	1.525
C6-C7	1.524
C7-C8	1.500
C8=C9	1.335
C9-C10	1.504
C10-C11	1.533
C11-O12	1.418
C10-C5	1.543

angle	value (degrees)
C1-O2-C3	114.7
O2-C3-O4	123.2
O2-C3-C5	111.8
O4-C3-C5	125.0
C3-C5-C6	111.5
C3-C5-C10	110.8
C6-C5-C10	110.9
C5-C6-C7	110.0
C6-C7-C8	112.0
C7-C8-C9	123.5
C8-C9-C10	124.1
C9-C10-C11	108.9
C9-C10-C5	109.4
C11-C10-C5	114.9

COC(=O)[C@H]1CCC=C[C@@H]1CO

bond	length (Å)
C1-O2	1.432
O2-C3	1.338
C3=O4	1.209
C3-C5	1.507
C5-C6	1.534
C6-C7	1.522
C7-C8	1.500
C8=C9	1.334
C9-C10	1.503
C10-C11	1.528
C11-O12	1.415
C10-C5	1.526

angle	value (degrees)
C1-O2-C3	114.7
O2-C3-O4	123.1
O2-C3-C5	111.2
O4-C3-C5	125.6
C3-C5-C6	108.4
C3-C5-C10	111.7
C6-C5-C10	110.8
C5-C6-C7	110.5
C6-C7-C8	111.3
C7-C8-C9	123.0
C8-C9-C10	124.3
C9-C10-C11	108.5
C9-C10-C5	111.3
C11-C10-C5	111.6

CC(=O)[C@H]1C[C@H](CN[C@@H]2C[C@H]3NCN[C@H]3O2)CCCN1

bond	length (Å)
C1-C2	1.507
C2=O3	1.212
C2-C4	1.522
C4-C5	1.534
C5-C6	1.533
C6-C7	1.528
C7-N8	1.466
N8-C9	1.418
C9-C10	1.517
C10-C11	1.519
C11-N12	1.473
N12-C13	1.463
C13-N14	1.454
N14-C15	1.432
C15-O16	1.438
C6-C17	1.535
C17-C18	1.531
C18-C19	1.530
C19-N20	1.455
N20-C4	1.446
O16-C9	1.451
C15-C11	1.534

angle	value (degrees)
C1-C2-O3	121.4
C1-C2-C4	117.5
O3-C2-C4	121.1
C2-C4-C5	111.0
C2-C4-N20	110.3
C5-C4-N20	110.2
C4-C5-C6	114.1
C5-C6-C7	110.8
C5-C6-C17	114.5
C7-C6-C17	111.3
C6-C7-N8	111.4
C7-N8-C9	114.4
N8-C9-C10	113.9
N8-C9-O16	111.9